# Reaction energies (computed, isolated molecules, 298.15 K, from a machine-learned potential, ±3 kJ/mol)

reaction	type	ΔH (kJ/mol)	ΔG (kJ/mol)
CC(=O)N(C)C[N+](=O)[O-] + 3 [H][H] (hydrogen) → CC(=O)N(C)CN + 2 O (water)	reduction of the nitro group with hydrogen	-439	-426
CC(=O)N(C)C[N+](=O)[O-] + O (water) → CC(=O)O (acetic acid) + CNC[N+](=O)[O-]	hydrolysis of the C(=O)-N bond	9	1
CC(=O)N(C)C[N+](=O)[O-] + ClCl (chlorine) → CN(C[N+](=O)[O-])C(=O)CCl + Cl (hydrogen chloride)	chlorination of a saturated carbon	-99	-96
CC(=O)N(C)C[N+](=O)[O-] + C (methane) → CC (ethane) + CN(C=O)C[N+](=O)[O-]	exchange of groups with methane	34	30
CC(=O)N(C)C[N+](=O)[O-] + ClCl (chlorine) → CC(=O)N(C)C(Cl)[N+](=O)[O-] + Cl (hydrogen chloride)	chlorination of a saturated carbon	-97	-94
CC(=O)N(C)C[SiH3] + O (water) → CC(=O)O (acetic acid) + CNC[SiH3]	hydrolysis of the C(=O)-N bond	22	16
CC(=O)N(C)C[SiH3] + ClCl (chlorine) → CN(C[SiH3])C(=O)CCl + Cl (hydrogen chloride)	chlorination of a saturated carbon	-104	-100
CC(=O)N(C)C[SiH3] + ClCl (chlorine) → CC(=O)N(C)C([SiH3])Cl + Cl (hydrogen chloride)	chlorination of a saturated carbon	-137	-130
CC(=O)N(C)C[SiH3] + C (methane) → CC (ethane) + CN(C=O)C[SiH3]	exchange of groups with methane	27	25
CCC(=O)N(C)CC#N + O (water) → CCC(=O)N(C)CC(N)=O	addition of water to the C≡N bond	-93	-44
CCC(=O)N(C)CC#N + ClCl (chlorine) → CN(CC#N)C(=O)CCCl + Cl (hydrogen chloride)	chlorination of a saturated carbon	-117	-115
CCC(=O)N(C)CC#N + ClCl (chlorine) → CCC(=O)N(CCl)CC#N + Cl (hydrogen chloride)	chlorination of a saturated carbon	-127	-123
CCC(=O)N(C)CC#N + C (methane) → CCC (propane) + CN(C=O)CC#N	exchange of groups with methane	30	24
CCC(=O)N(C)CC#N + C (methane) → CC (ethane) + CC(=O)N(C)CC#N	exchange of groups with methane	11	8
CCC(=O)N(C)CC#N + O (water) → CCC(=O)O (propionic acid) + CNCC#N	hydrolysis of the C(=O)-N bond	13	7
CCC(=O)N(C)CCN + ClCl (chlorine) → CCC(=O)N(C)CC(N)Cl + Cl (hydrogen chloride)	chlorination of a saturated carbon	-151	-149
CCC(=O)N(C)CCN + O (water) → CCC(=O)O (propionic acid) + CNCCN	hydrolysis of the C(=O)-N bond	24	15
CCC(=O)N(C)CCN + ClCl (chlorine) → CCC(=O)N(CCl)CCN + Cl (hydrogen chloride)	chlorination of a saturated carbon	-130	-130
CCC(=O)N(C)CCN + C (methane) → CCC (propane) + CN(C=O)CCN	exchange of groups with methane	29	19
CCC(=O)N(C)CCO → C=CN(C)C(=O)CC + O (water)	loss of water	19	-26
CCC(=O)N(C)CCO + C (methane) → CCC (propane) + CN(C=O)CCO	exchange of groups with methane	26	20
CCC(=O)N(C)CCO + C (methane) → CCC(=O)N(C)CC + CO (methanol)	exchange of groups with methane	28	17
CCC(=O)N(C)CCO + ClCl (chlorine) → CC(Cl)C(=O)N(C)CCO + Cl (hydrogen chloride)	chlorination of a saturated carbon	-119	-115
CCC(=O)N(C)CCO + O (water) → CCC(=O)O (propionic acid) + CNCCO	hydrolysis of the C(=O)-N bond	19	11
CCC(=O)N(C)CCO → CCC(=O)N(C)CC=O + [H][H] (hydrogen)	loss of hydrogen from the alcohol	76	39
CCC(=O)N(C)CCO + ClCl (chlorine) → CCC(=O)N(CCl)CCO + Cl (hydrogen chloride)	chlorination of a saturated carbon	-133	-129
CCC(=O)N(C)CCl + ClCl (chlorine) → CCC(=O)N(C)C(Cl)Cl + Cl (hydrogen chloride)	chlorination of a saturated carbon	-108	-104
CCC(=O)N(C)CCl + ClCl (chlorine) → CC(Cl)C(=O)N(C)CCl + Cl (hydrogen chloride)	chlorination of a saturated carbon	-116	-113
CCC(=O)N(C)CCl + O (water) → CCC(=O)O (propionic acid) + CNCCl	hydrolysis of the C(=O)-N bond	8	2
CCC(=O)N(C)CCl + O (water) → CCC(=O)N(C)CO + Cl (hydrogen chloride)	exchange of chlorine for hydroxyl	11	14
CCC(=O)N(C)CCl + C (methane) → CCC (propane) + CN(C=O)CCl	exchange of groups with methane	32	25
CCC(=O)N(C)CN + C (methane) → CCC (propane) + CN(C=O)CN	exchange of groups with methane	27	22
CCC(=O)N(C)CN + C (methane) → CC (ethane) + CC(=O)N(C)CN	exchange of groups with methane	10	7
CCC(=O)N(C)CN + O (water) → CCC(=O)O (propionic acid) + CNCN	hydrolysis of the C(=O)-N bond	23	19
CCC(=O)N(C)CN + ClCl (chlorine) → CCC(=O)N(C)C(N)Cl + Cl (hydrogen chloride)	chlorination of a saturated carbon	-137	-133
CCC(=O)N(C)CN + ClCl (chlorine) → CC(Cl)C(=O)N(C)CN + Cl (hydrogen chloride)	chlorination of a saturated carbon	-120	-115
CCC(=O)N(C)CS + C (methane) → CCC (propane) + CN(C=O)CS	exchange of groups with methane	30	23
CCC(=O)N(C)CS + ClCl (chlorine) → CC(Cl)C(=O)N(C)CS + Cl (hydrogen chloride)	chlorination of a saturated carbon	-116	-112
CCC(=O)N(C)CS + ClCl (chlorine) → CN(CS)C(=O)CCCl + Cl (hydrogen chloride)	chlorination of a saturated carbon	-118	-116
CCC(=O)N(C)CS + O (water) → CCC(=O)O (propionic acid) + CNCS	hydrolysis of the C(=O)-N bond	21	14
CCCC(=O)N(C)CF + ClCl (chlorine) → CCCC(=O)N(C)C(F)Cl + Cl (hydrogen chloride)	chlorination of a saturated carbon	-123	-118
CCCC(=O)N(C)CF + O (water) → CCCC(=O)O + CNCF	hydrolysis of the C(=O)-N bond	8	4
CCCC(=O)N(C)CF + ClCl (chlorine) → CCC(Cl)C(=O)N(C)CF + Cl (hydrogen chloride)	chlorination of a saturated carbon	-116	-113
CCCC(=O)N(C)CF + C (methane) → CC (ethane) + CCC(=O)N(C)CF	exchange of groups with methane	11	8
CCCC(=O)N(C)CN + C (methane) → CC (ethane) + CCC(=O)N(C)CN	exchange of groups with methane	11	7
CCCC(=O)N(C)CN + O (water) → CCCC(=O)O + CNCN	hydrolysis of the C(=O)-N bond	24	19
CCCC(=O)N(C)CN + ClCl (chlorine) → CCCC(=O)N(C)C(N)Cl + Cl (hydrogen chloride)	chlorination of a saturated carbon	-140	-134
CCCC(=O)N(C)CN + ClCl (chlorine) → CC(Cl)CC(=O)N(C)CN + Cl (hydrogen chloride)	chlorination of a saturated carbon	-133	-130
CCCC(=O)N(C)CO + C (methane) → CC(=O)N(C)CO + CCC (propane)	exchange of groups with methane	11	3
CCCC(=O)N(C)CO → CCCC(=O)N(C)C=O + [H][H] (hydrogen)	loss of hydrogen from the alcohol	33	-4
CCCC(=O)N(C)CO + ClCl (chlorine) → CN(CO)C(=O)CCCCl + Cl (hydrogen chloride)	chlorination of a saturated carbon	-126	-122
CCCC(=O)N(C)CO + ClCl (chlorine) → CC(Cl)CC(=O)N(C)CO + Cl (hydrogen chloride)	chlorination of a saturated carbon	-132	-129
CCCC(=O)N(C)CO + O (water) → CCCC(=O)O + CNCO	hydrolysis of the C(=O)-N bond	24	17
CCCC(=O)N(C)CS + ClCl (chlorine) → CCCC(=O)N(C)C(S)Cl + Cl (hydrogen chloride)	chlorination of a saturated carbon	-112	-109
CCCC(=O)N(C)CS + C (methane) → CC (ethane) + CCC(=O)N(C)CS	exchange of groups with methane	11	6
CCCC(=O)N(C)CS + O (water) → CCCC(=O)O + CNCS	hydrolysis of the C(=O)-N bond	21	14
CCCC(=O)N(C)CS + ClCl (chlorine) → CC(Cl)CC(=O)N(C)CS + Cl (hydrogen chloride)	chlorination of a saturated carbon	-131	-129